# Isomers (computed, gas phase, 298.15 K, ±0.8 kJ/mol)

## C12H20N4S2

isomer: relative enthalpy (kJ/mol)
- C[C@H](c1nncs1)[C@]12CCCS[C@@H]1CCNNC2: 23
- C[C@H](c1nncs1)[C@]12CCCS[C@H]1CCNNC2: 0
- C[C@H](c1nncs1)[C@@]12CCCS[C@@H]1CCNNC2: 5
- C[C@H](c1nncs1)[C@@]12CCCS[C@H]1CCNNC2: 17

## C5H9NO3S

- C[S@](=O)[C@H]1N[C@H]1CC(=O)O: 10
- C[S@](=O)[C@@H]1N[C@H]1CC(=O)O: 0
- C[S@](=O)[C@H]1N[C@@H]1CC(=O)O: 2
- C[S@](=O)[C@@H]1N[C@@H]1CC(=O)O: 15

## C7H12OS

- C=C[C@H](C)OC/C=C\S: 0
- C=C[C@H](C)OC/C=C/S: 1